**Calculated reaction enthalpies from bond strengths (gas phase, 298.15 K, bond dissociation enthalpies in kJ/mol, from a machine-learned potential, ±2 kJ/mol)**

CC(C)(C)C(C)(C)CN + hydrogen chloride, Cl → NCl + CC(C)(C)C(C)(C)C; broken N-C in CC(C)(C)C(C)(C)CN 353, Cl-H in hydrogen chloride, Cl 431; formed N-Cl in NCl 256, C-H in CC(C)(C)C(C)(C)C 424; ΔH 784 - 680 = 104 kJ/mol

CC(C)(C)C(C)(C)CS + hydrogen bromide, Br → CC(C)(Br)CS + isobutane, CC(C)C; broken C-C in CC(C)(C)C(C)(C)CS 319, Br-H in hydrogen bromide, Br 365; formed C-Br in CC(C)(Br)CS 289, C-H in isobutane, CC(C)C 405; ΔH 684 - 694 = -10 kJ/mol

CC(C)(C)C(F)(F)F + chloromethane, CCl → CCC(C)(C)C(F)(F)F + hydrogen chloride, Cl; broken C-H in CC(C)(C)C(F)(F)F 432, C-Cl in chloromethane, CCl 350; formed C-C in CCC(C)(C)C(F)(F)F 375, H-Cl in hydrogen chloride, Cl 431; ΔH 782 - 806 = -24 kJ/mol

CC(C)(C)CC(C)(C)Br + hydrogen sulfide, S → CC(C)(C)CS + CC(C)Br; broken C-C in CC(C)(C)CC(C)(C)Br 345, S-H in hydrogen sulfide, S 380; formed C-S in CC(C)(C)CS 316, C-H in CC(C)Br 407; ΔH 725 - 723 = 2 kJ/mol

CC(C)(C)CC(C)(C)C + hydrogen chloride, Cl → CC(C)(C)CC(C)(C)Cl + methane, C; broken C-C in CC(C)(C)CC(C)(C)C 341, Cl-H in hydrogen chloride, Cl 431; formed C-Cl in CC(C)(C)CC(C)(C)Cl 336, C-H in methane, C 438; ΔH 772 - 774 = -2 kJ/mol

CC(C)(C)CC(C)(C)C(N)=O + hydrogen chloride, Cl → chloromethane, CCl + CC(CC(C)(C)C)C(N)=O; broken C-C in CC(C)(C)CC(C)(C)C(N)=O 321, Cl-H in hydrogen chloride, Cl 431; formed C-Cl in chloromethane, CCl 350, C-H in CC(CC(C)(C)C)C(N)=O 378; ΔH 752 - 728 = 24 kJ/mol

CC(C)(C)CC(C)(C)C1CC1 + hydrogen fluoride, F → CC(C)(CF)C1CC1 + isobutane, CC(C)C; broken C-C in CC(C)(C)CC(C)(C)C1CC1 340, F-H in hydrogen fluoride, F 570; formed C-F in CC(C)(CF)C1CC1 478, C-H in isobutane, CC(C)C 405; ΔH 910 - 883 = 27 kJ/mol

CC(C)(C)CC(C)(C)CN + methane, C → neopentane, CC(C)(C)C + CC(C)(C)CN; broken C-C in CC(C)(C)CC(C)(C)CN 336, C-H in methane, C 438; formed C-C in neopentane, CC(C)(C)C 366, C-H in CC(C)(C)CN 426; ΔH 774 - 792 = -18 kJ/mol

CC(C)(C)CC(C)(C)CO + hydrogen chloride, Cl → CC(C)(Cl)CO + neopentane, CC(C)(C)C; broken C-C in CC(C)(C)CC(C)(C)CO 341, Cl-H in hydrogen chloride, Cl 431; formed C-Cl in CC(C)(Cl)CO 364, C-H in neopentane, CC(C)(C)C 429; ΔH 772 - 793 = -21 kJ/mol